Isomers of C11H16O3 (computed, isolated molecules, 298.15 K, ±3 kJ/mol)

| isomer | relative enthalpy (kJ/mol) |
| --- | --- |
| OC[C@H](O)[C@@H](O)CCc1ccccc1 | 0.0 |
| OCCCOCOCc1ccccc1 | 76.4 |